Geometry, computed (isolated molecules, Å, at the energy minimum)

21
C6H9ClN4O
C 2.8665 -0.5529 -0.7899
C -0.4089 0.4048 0.4648
O -1.3035 -1.1847 -3.3345
H 3.4193 0.3590 -0.9975
H -1.0180 1.2812 3.5722
H -0.7686 -0.2533 3.0950
C -1.2253 1.0149 1.5531
H -1.2341 2.1002 1.4387
H -2.2590 0.6736 1.4560
N -2.3248 -0.7052 -2.5485
H 1.4539 0.4913 1.4371
H -0.4576 -1.0777 -2.8554
H 2.9597 -1.2378 -1.6246
C -2.0118 -0.2251 -1.3960
N 0.4630 -0.5413 -1.3892
Cl 3.6457 -1.2947 0.6386
C -0.7048 -0.1117 -0.7762
N -0.6067 0.7137 2.8448
N 0.9504 0.2951 0.5871
C 1.4292 -0.2850 -0.5399
H -2.8646 0.1357 -0.8358
SMILES: NCc1[nH]c(CCl)nc1/C=N\O

16
C4H5ClF2N4
H -1.5036 1.9823 -1.2525
C 1.1321 -0.5990 0.3020
F 2.2148 -1.5238 2.1485
N 0.3100 -0.4509 -1.6492
Cl 2.1321 1.0032 2.2486
N 1.5359 -0.9804 -1.7824
N 2.0430 -1.0712 -0.5895
C 0.0044 -0.1878 -0.3660
F 0.2470 -0.6708 2.4429
H -1.1573 1.0508 0.8995
N -1.9074 1.0638 -1.1237
H -1.9733 -0.4008 0.3523
C 1.4043 -0.5422 1.7594
H -0.2765 -0.2716 -2.4473
C -1.3080 0.4019 0.0345
H -2.8976 1.1966 -0.9771
SMILES: NCc1[nH]nnc1C(F)(F)Cl

44
C14H22N8
H -0.5014 1.9024 -2.3419
C -0.5289 -1.0599 1.9847
H -2.8019 -0.9484 0.2699
C 1.7952 -1.5937 -2.5932
N 2.9914 0.2258 2.3666
H -0.3523 -0.7684 -3.8092
H -1.3776 0.1024 3.5391
H -1.2879 2.6664 -0.5901
H -1.7764 1.1380 -3.2579
H -0.5513 1.2508 1.0934
C 1.2921 -0.3124 -2.5593
C -2.3770 0.6588 1.7288
H 3.2838 -2.8974 -1.7236
C -2.0095 2.1122 0.0040
H -4.1126 0.2251 0.4703
H 3.0688 0.5881 1.4211
N 1.4055 -1.6959 1.3129
N 0.5145 -2.5099 0.7375
H -0.5628 -0.0131 -0.7017
C 0.8155 -0.7699 2.0919
H 3.5805 0.7880 2.9628
N -1.4423 1.7005 1.2848
H 0.4750 0.7170 -4.2321
H 1.1155 1.2263 2.7445
C 0.1158 0.1232 -3.3886
H -2.8669 2.7574 0.2014
H -1.8001 -0.7764 -1.6689
H 2.3946 -1.7775 1.1243
H 1.3667 -2.3527 -3.2330
C 1.6114 0.2540 2.8377
H 1.6093 0.0014 3.8995
C -1.6989 -0.3843 2.6167
N -0.6658 -2.1312 1.1498
C -1.4107 0.1986 -1.3707
N -2.4909 0.9107 -0.6884
C 2.8582 -1.9037 -1.7461
C -0.9242 0.9327 -2.6097
C -3.0304 0.1049 0.4233
N 3.3942 -1.0450 -0.8887
H 1.6148 1.5864 -1.5644
H -2.4351 -1.1407 2.8903
C 1.9317 0.5556 -1.6617
N 2.9210 0.2064 -0.8513
H -3.1503 1.1475 2.3251
SMILES: NCc1[nH]nnc1C[C@@H]1CN(CCCc2ccnnc2)CN1

18
C3H7N5O2S
N -1.3533 -1.1477 -1.1403
H 2.3002 -0.2108 0.6345
N 0.5233 -0.4194 -1.8133
O -0.8150 0.5429 2.1837
H -3.1584 0.5829 0.9416
H 1.3044 1.1954 0.9552
H 2.1034 2.1438 -1.0577
S -1.3684 -0.5966 1.5277
N -2.9589 -0.3270 1.3320
C 0.5256 -0.1184 -0.5022
O -1.2396 -1.9038 2.0704
C 1.6830 0.5524 0.1604
H -3.4143 -1.0779 0.8307
N -0.6082 -1.0299 -2.1984
N 2.4889 1.2306 -0.8567
H 1.2542 -0.1995 -2.4706
C -0.6932 -0.5977 -0.0837
H 3.4263 1.3806 -0.5133
SMILES: NCc1[nH]nnc1S(N)(=O)=O

26
C8H8BrF3N4O2
C -0.0920 0.4698 0.8232
O -1.3012 -2.6307 -2.6915
H -1.5900 -2.5738 -1.7630
H 3.2514 1.4745 -0.8175
F -0.4898 0.4490 3.1778
O 0.0849 -1.3996 -3.9169
C 1.4856 2.2380 -0.1290
C 0.0384 1.1525 2.1645
N -2.4199 -2.4123 1.3721
C 0.6139 0.9996 -0.2553
H -1.6035 -0.9685 2.5323
C -0.9191 -0.6710 0.6173
H -3.1539 -2.2516 0.6938
N -1.7327 -1.2090 1.5720
C -0.2646 -0.7850 -1.6099
H 3.0881 1.3814 0.8084
N -0.9680 -1.2588 -0.5724
H 1.1724 2.8465 0.7105
C 0.5299 0.3421 -1.5025
F 1.3212 1.3489 2.4954
Br 1.5098 1.0184 -2.9629
H 1.3370 2.8383 -1.0232
H -1.7876 -3.0922 0.9644
F -0.5637 2.3456 2.1816
C -0.4544 -1.6124 -2.8693
N 2.9079 1.9603 0.0001
SMILES: NCc1c(Br)c(C(=O)O)nc(NN)c1C(F)(F)F

26
C11H11BrN2O
C -1.5912 -0.4671 1.9612
C 0.9060 0.0867 -0.7597
H -1.1867 -2.7639 4.2194
N -1.7806 -2.2337 3.6042
C 0.2401 -0.4988 0.3477
C -0.9319 0.1111 0.8518
H 1.6153 -2.1412 0.5750
H 0.6651 2.6750 -2.9395
H 0.4315 -3.1277 2.4973
C 1.2343 1.8686 -2.4822
C -1.1092 -1.6128 2.5509
H 2.1492 2.3041 -2.0727
C 0.7215 -1.6778 0.9652
C 0.0642 -2.2204 2.0349
H 2.1831 -0.2155 -2.1107
N 1.6509 0.8404 -3.4538
H -2.4891 0.0044 2.3418
C -1.4190 1.2867 0.2317
H -2.3180 1.7598 0.5987
Br -1.4629 3.3986 -1.6023
C -0.7433 1.8145 -0.8349
H 2.2589 1.2448 -4.1531
O 2.0296 -0.5281 -1.1909
H 0.8396 0.4733 -3.9352
H -2.3976 -1.6283 4.1193
C 0.4405 1.2471 -1.3641
SMILES: NCc1c(Br)cc2cc(N)ccc2c1O